Conformers, calculated (gas phase, atoms numbered as in the SMILES, hydrogens last, machine-learned potential, ±0.1 kcal/mol)

O=[N+]([O-])[C@@H]1CCCC[C@H]1c1ccccc1:

| conformer | shape | relative energy (kcal/mol) |
| --- | --- | --- |
| 1 | O1-N2-C4-C5 70°; C8-C9-C10-C11 -122°; N2 on C4 equatorial; C10 on C9 equatorial | 0.00 |
| 2 | O1-N2-C4-C5 127°; C8-C9-C10-C11 -173°; N2 on C4 axial; C10 on C9 axial | 3.97 |
| 3 | O1-N2-C4-C5 -104°; C8-C9-C10-C11 49° | 5.91 |
| 4 | O1-N2-C4-C5 -107°; C8-C9-C10-C11 46° | 6.78 |

O[C@@H]1CCCC[C@@H]1Cl:

| conformer | shape | relative energy (kcal/mol) |
| --- | --- | --- |
| 1 | H9-O1-C2-C3 175°; O1 on C2 axial; Cl8 on C7 equatorial | 0.00 |
| 2 | H9-O1-C2-C3 -47°; O1 on C2 equatorial; Cl8 on C7 axial | 3.20 |
| 3 | H9-O1-C2-C3 76° | 7.47 |

O[C@@H]1CCCC[C@H]1Cl:

| conformer | shape | relative energy (kcal/mol) |
| --- | --- | --- |
| 1 | H9-O1-C2-C3 176°; O1 on C2 equatorial; Cl8 on C7 equatorial | 0.00 |
| 2 | H9-O1-C2-C3 -167°; O1 on C2 axial; Cl8 on C7 axial | 2.62 |
| 3 | H9-O1-C2-C3 42°; O1 on C2 axial; Cl8 on C7 axial | 3.11 |
| 4 | H9-O1-C2-C3 -67°; O1 on C2 equatorial; Cl8 on C7 equatorial | 3.31 |

O[C@@H]1CCCC[C@@H]1F:

| conformer | shape | relative energy (kcal/mol) |
| --- | --- | --- |
| 1 | H9-O1-C2-C3 174°; O1 on C2 axial; F8 on C7 equatorial | 0.00 |
| 2 | H9-O1-C2-C3 -47°; O1 on C2 equatorial; F8 on C7 axial | 2.72 |
| 3 | H9-O1-C2-C3 -72°; O1 on C2 axial; F8 on C7 equatorial | 3.11 |
| 4 | H9-O1-C2-C3 63° | 6.32 |

O[C@@H]1CCCC[C@@H]1S:

| conformer | shape | relative energy (kcal/mol) |
| --- | --- | --- |
| 1 | H9-O1-C2-C3 171°; C6-C7-S8-H20 173°; O1 on C2 axial; S8 on C7 equatorial | 0.00 |
| 2 | H9-O1-C2-C3 -175°; C6-C7-S8-H20 -39°; O1 on C2 axial; S8 on C7 equatorial | 0.42 |
| 3 | H9-O1-C2-C3 79°; C6-C7-S8-H20 -57°; O1 on C2 equatorial; S8 on C7 axial | 0.77 |
| 4 | H9-O1-C2-C3 -65°; C6-C7-S8-H20 -72°; O1 on C2 axial; S8 on C7 equatorial | 1.75 |

OC[C@@H]1CCCC[C@@H]1Br:

| conformer | shape | relative energy (kcal/mol) |
| --- | --- | --- |
| 1 | H10-O1-C2-C3 -170°; O1-C2-C3-C4 -176°; C2 on C3 equatorial; Br9 on C8 axial | 0.00 |
| 2 | H10-O1-C2-C3 77°; O1-C2-C3-C4 -68°; C2 on C3 equatorial; Br9 on C8 axial | 1.24 |
| 3 | H10-O1-C2-C3 -172°; O1-C2-C3-C4 -57°; C2 on C3 axial; Br9 on C8 equatorial | 2.48 |
| 4 | H10-O1-C2-C3 75°; O1-C2-C3-C4 -60°; C2 on C3 axial; Br9 on C8 equatorial | 3.30 |
| 5 | H10-O1-C2-C3 -59°; O1-C2-C3-C4 52°; C2 on C3 equatorial; Br9 on C8 axial | 4.57 |